**Geometry and vibrations, computed (gas phase, Å, at the energy minimum)**

C=C(C=O)CO/C=C/c1cccs1, C10H10O2S:

Harmonic vibrations (cm^-1): 19, 28, 54, 100, 117, 172, 181, 225, 254, 297, 343, 389, 421, 461, 512, 538, 583, 646, 667, 698, 704, 736, 779, 806, 844, 847, 872, 910, 945, 967, 980, 1002, 1010, 1060, 1064, 1099, 1192, 1245, 1258, 1290, 1309, 1325, 1362, 1389, 1395, 1424, 1455, 1483, 1498, 1566, 1688, 1697, 1743, 2944, 3054, 3110, 3152, 3191, 3195, 3208, 3225, 3252, 3257
Zero-point energy: 462.0 kJ/mol
Entropy at 298.15 K (vibrations below 60 cm^-1 counted as 60): 472.1 J/(mol K)
Rotational constants (GHz): 1.598, 0.308, 0.281

23
C=C(C=O)CO/C=C/c1cccs1 C10H10O2S
C 3.068 3.074 -0.725
C 1.231 1.513 -0.130
H -0.518 -3.481 -0.961
H 3.687 3.802 -1.220
C 2.250 1.528 0.789
S 1.573 2.604 -1.424
H -0.948 1.443 -1.794
H -0.855 -1.890 -1.852
H -2.111 -0.254 1.109
C -2.381 -0.759 0.180
O -2.141 0.081 -0.934
H -3.457 -0.923 0.204
O -2.384 -2.658 2.271
C -0.981 -2.504 -0.972
C 3.301 2.422 0.449
C -1.679 -2.083 0.085
C 0.024 0.707 -0.056
C -0.978 0.779 -0.942
H 2.235 0.919 1.681
H -0.019 0.022 0.779
H 4.184 2.575 1.049
C -1.797 -2.968 1.257
H -1.304 -3.951 1.158

C=C(C=O)CO/C=C\c1cccs1, C10H10O2S:

Harmonic vibrations (cm^-1): 10, 33, 62, 79, 111, 136, 177, 195, 206, 313, 333, 413, 431, 474, 539, 544, 602, 647, 674, 704, 713, 743, 750, 788, 837, 873, 880, 911, 917, 975, 987, 1006, 1042, 1053, 1071, 1098, 1154, 1227, 1249, 1264, 1295, 1312, 1372, 1389, 1423, 1448, 1461, 1481, 1503, 1559, 1690, 1706, 1744, 2947, 3022, 3062, 3151, 3174, 3202, 3208, 3225, 3252, 3258
Zero-point energy: 461.2 kJ/mol
Entropy at 298.15 K (vibrations below 60 cm^-1 counted as 60): 476.8 J/(mol K)
Rotational constants (GHz): 1.970, 0.317, 0.275

23
C=C(C=O)CO/C=C\c1cccs1 C10H10O2S
H -0.063 -0.852 4.335
O 0.236 0.818 -0.317
C -0.765 -2.645 3.244
H 0.167 1.167 -4.861
C 0.526 1.650 -3.936
H 1.736 1.688 -1.446
H -0.951 -3.314 4.069
C 0.350 0.695 2.033
O 1.165 2.679 -3.970
C -0.965 -2.983 1.936
H 0.238 2.611 -1.351
C -0.127 -0.662 2.189
C 0.171 0.958 -2.687
H -0.823 -0.718 -1.864
H -1.319 -3.919 1.539
C 0.528 1.367 0.889
C 0.647 1.599 -1.426
C -0.539 -0.173 -2.751
H -0.840 -0.562 -3.715
C -0.287 -1.318 3.387
H 0.589 1.223 2.946
H 0.898 2.385 0.877
S -0.573 -1.696 0.878